## Reaction enthalpies from bond strengths (calculated, isolated molecules, 298.15 K, bond dissociation enthalpies in kcal/mol, machine-learned potential, ±0.5 kcal/mol)

CN(CCl)C(=O)CN + hydrogen peroxide (OO) -> water (O) + CN(C(=O)CN)C(O)Cl; broken H-C in CN(CCl)C(=O)CN 95.7, O-O in hydrogen peroxide (OO) 50.1; formed H-O in water (O) 118.6, C-O in CN(C(=O)CN)C(O)Cl 96.4; ΔH 145.8 - 215.0 = -69.2 kcal/mol

CC(N)CCBr + ammonia (N) -> CC(N)CCN + hydrogen bromide (Br); broken C-Br in CC(N)CCBr 71.3, N-H in ammonia (N) 107.2; formed C-N in CC(N)CCN 85.3, Br-H in hydrogen bromide (Br) 87.2; ΔH 178.5 - 172.5 = 6.0 kcal/mol

C#CCCC(O)Br + hydrogen chloride (Cl) -> OC(Br)CCCl + acetylene (C#C); broken C-C in C#CCCC(O)Br 125.6, Cl-H in hydrogen chloride (Cl) 103.0; formed C-Cl in OC(Br)CCCl 84.8, C-H in acetylene (C#C) 133.2; ΔH 228.6 - 218.0 = 10.6 kcal/mol